## Conformers, calculated (isolated molecules, atoms numbered as in the SMILES, hydrogens last, machine-learned potential, ±0.004 eV)

### O=C(O)c1ccnnn1

| conformer | shape | ΔE (eV) |
| --- | --- | --- |
| 1 | O1-C2-O3-H10 180°; O1-C2-C4-C5 0°; hydrogen bond O3-H···N9 2.02 Å | 0.000 |
| 2 | O1-C2-O3-H10 0°; O1-C2-C4-C5 1° | 0.129 |
| 3 | O1-C2-O3-H10 0°; O1-C2-C4-C5 179° | 0.199 |

### N[C@H]1C(=O)N[C@H]1C1CC1

| conformer | shape | ΔE (eV) |
| --- | --- | --- |
| 1 | H10-N1-C2-C3 78°; N5-C6-C7-C8 29° | 0.000 |
| 2 | H10-N1-C2-C3 80°; N5-C6-C7-C8 -164° | 0.026 |
| 3 | H10-N1-C2-C3 47°; N5-C6-C7-C8 -161° | 0.031 |